Bond lengths and angles (calculated, isolated molecules, atoms numbered as in the SMILES, hydrogens last)

CC(C)c1cc(Br)cc([N+](=O)[O-])c1:

| bond | length (Å) |
| --- | --- |
| C1-C2 | 1.527 |
| C2-C3 | 1.527 |
| C2-C4 | 1.511 |
| C4:C5 | 1.393 |
| C5:C6 | 1.391 |
| C6-Br7 | 1.885 |
| C6:C8 | 1.384 |
| C8:C9 | 1.387 |
| C9-N10 | 1.472 |
| N10=O11 | 1.221 |
| N10-O12 | 1.222 |
| C9:C13 | 1.383 |
| C13:C4 | 1.395 |

| angle | value (degrees) |
| --- | --- |
| C1-C2-C3 | 110.9 |
| C1-C2-C4 | 111.2 |
| C3-C2-C4 | 111.1 |
| C2-C4-C5 | 120.6 |
| C2-C4-C13 | 120.6 |
| C5-C4-C13 | 118.8 |
| C4-C5-C6 | 120.4 |
| C5-C6-Br7 | 119.3 |
| C5-C6-C8 | 121.6 |
| Br7-C6-C8 | 119.1 |
| C6-C8-C9 | 116.8 |
| C8-C9-N10 | 118.2 |
| C8-C9-C13 | 123.2 |
| N10-C9-C13 | 118.6 |

COC(=O)OCN1CC[C@@H]2CCN[C@@]23COCO[C@@H]13:

| bond | length (Å) |
| --- | --- |
| C1-O2 | 1.431 |
| O2-C3 | 1.332 |
| C3=O4 | 1.204 |
| C3-O5 | 1.332 |
| O5-C6 | 1.450 |
| C6-N7 | 1.417 |
| N7-C8 | 1.468 |
| C8-C9 | 1.526 |
| C9-C10 | 1.524 |
| C10-C11 | 1.533 |
| C11-C12 | 1.523 |
| C12-N13 | 1.468 |
| N13-C14 | 1.473 |
| C14-C15 | 1.526 |
| C15-O16 | 1.419 |
| O16-C17 | 1.396 |
| C17-O18 | 1.403 |
| O18-C19 | 1.434 |
| C19-N7 | 1.419 |
| C14-C10 | 1.559 |
| C19-C14 | 1.531 |

| angle | value (degrees) |
| --- | --- |
| C1-O2-C3 | 113.8 |
| O2-C3-O4 | 125.5 |
| O2-C3-O5 | 108.2 |
| O4-C3-O5 | 126.3 |
| C3-O5-C6 | 113.9 |
| O5-C6-N7 | 111.6 |
| C6-N7-C8 | 116.5 |
| C6-N7-C19 | 116.7 |
| C8-N7-C19 | 117.2 |
| N7-C8-C9 | 111.4 |
| C8-C9-C10 | 112.5 |
| C9-C10-C11 | 114.1 |
| C9-C10-C14 | 113.0 |
| C11-C10-C14 | 104.0 |

COC(=O)OCN1CC[C@@H]2CCN[C@@]23COCO[C@H]13:

| bond | length (Å) |
| --- | --- |
| C1-O2 | 1.430 |
| O2-C3 | 1.335 |
| C3=O4 | 1.205 |
| C3-O5 | 1.326 |
| O5-C6 | 1.469 |
| C6-N7 | 1.413 |
| N7-C8 | 1.463 |
| C8-C9 | 1.518 |
| C9-C10 | 1.530 |
| C10-C11 | 1.534 |
| C11-C12 | 1.546 |
| C12-N13 | 1.471 |
| N13-C14 | 1.455 |
| C14-C15 | 1.534 |
| C15-O16 | 1.424 |
| O16-C17 | 1.401 |
| C17-O18 | 1.404 |
| O18-C19 | 1.416 |
| C19-N7 | 1.439 |
| C14-C10 | 1.527 |
| C19-C14 | 1.526 |

| angle | value (degrees) |
| --- | --- |
| C1-O2-C3 | 113.7 |
| O2-C3-O4 | 125.4 |
| O2-C3-O5 | 108.4 |
| O4-C3-O5 | 126.2 |
| C3-O5-C6 | 114.2 |
| O5-C6-N7 | 109.5 |
| C6-N7-C8 | 113.7 |
| C6-N7-C19 | 113.9 |
| C8-N7-C19 | 109.6 |
| N7-C8-C9 | 110.6 |
| C8-C9-C10 | 112.3 |
| C9-C10-C11 | 111.0 |
| C9-C10-C14 | 109.3 |
| C11-C10-C14 | 102.0 |

COC(=O)OCN1CC[C@@H]2CCN[C@]23COCO[C@@H]13:

| bond | length (Å) |
| --- | --- |
| C1-O2 | 1.430 |
| O2-C3 | 1.334 |
| C3=O4 | 1.205 |
| C3-O5 | 1.328 |
| O5-C6 | 1.468 |
| C6-N7 | 1.413 |
| N7-C8 | 1.483 |
| C8-C9 | 1.558 |
| C9-C10 | 1.512 |
| C10-C11 | 1.517 |
| C11-C12 | 1.557 |
| C12-N13 | 1.496 |
| N13-C14 | 1.461 |
| C14-C15 | 1.535 |
| C15-O16 | 1.437 |
| O16-C17 | 1.406 |
| C17-O18 | 1.414 |
| O18-C19 | 1.406 |
| C19-N7 | 1.441 |
| C14-C10 | 1.519 |
| C19-C14 | 1.525 |

| angle | value (degrees) |
| --- | --- |
| C1-O2-C3 | 113.8 |
| O2-C3-O4 | 125.0 |
| O2-C3-O5 | 108.0 |
| O4-C3-O5 | 127.0 |
| C3-O5-C6 | 116.2 |
| O5-C6-N7 | 113.3 |
| C6-N7-C8 | 114.3 |
| C6-N7-C19 | 116.0 |
| C8-N7-C19 | 107.7 |
| N7-C8-C9 | 112.6 |
| C8-C9-C10 | 106.2 |
| C9-C10-C11 | 130.1 |
| C9-C10-C14 | 111.7 |
| C11-C10-C14 | 101.3 |

COc1nc(S(=O)(=O)[C@@H]2CCN[C@@H](C(=O)O)O2)[nH]c1Cl:

| bond | length (Å) |
| --- | --- |
| C1-O2 | 1.431 |
| O2-C3 | 1.334 |
| C3:N4 | 1.354 |
| N4:C5 | 1.320 |
| C5-S6 | 1.739 |
| S6=O7 | 1.427 |
| S6=O8 | 1.434 |
| S6-C9 | 1.794 |
| C9-C10 | 1.517 |
| C10-C11 | 1.526 |
| C11-N12 | 1.469 |
| N12-C13 | 1.443 |
| C13-C14 | 1.544 |
| C14=O15 | 1.196 |
| C14-O16 | 1.339 |
| C13-O17 | 1.409 |
| C5:N18 | 1.350 |
| N18:C19 | 1.366 |
| C19-Cl20 | 1.694 |
| C19:C3 | 1.382 |
| O17-C9 | 1.412 |

| angle | value (degrees) |
| --- | --- |
| C1-O2-C3 | 114.3 |
| O2-C3-N4 | 124.5 |
| O2-C3-C19 | 125.0 |
| N4-C3-C19 | 110.5 |
| C3-N4-C5 | 104.8 |
| N4-C5-S6 | 125.5 |
| N4-C5-N18 | 112.7 |
| S6-C5-N18 | 121.1 |
| C5-S6-O7 | 111.3 |
| C5-S6-O8 | 105.6 |
| C5-S6-C9 | 101.1 |
| O7-S6-O8 | 121.3 |
| O7-S6-C9 | 106.0 |
| O8-S6-C9 | 109.7 |

COc1nc(S(=O)(=O)[C@@H]2CCN[C@H](C(=O)O)O2)[nH]c1Cl:

| bond | length (Å) |
| --- | --- |
| C1-O2 | 1.427 |
| O2-C3 | 1.336 |
| C3:N4 | 1.355 |
| N4:C5 | 1.322 |
| C5-S6 | 1.743 |
| S6=O7 | 1.427 |
| S6=O8 | 1.434 |
| S6-C9 | 1.794 |
| C9-C10 | 1.519 |
| C10-C11 | 1.529 |
| C11-N12 | 1.459 |
| N12-C13 | 1.418 |
| C13-C14 | 1.518 |
| C14=O15 | 1.200 |
| C14-O16 | 1.339 |
| C13-O17 | 1.441 |
| C5:N18 | 1.349 |
| N18:C19 | 1.366 |
| C19-Cl20 | 1.693 |
| C19:C3 | 1.381 |
| O17-C9 | 1.407 |

| angle | value (degrees) |
| --- | --- |
| C1-O2-C3 | 114.6 |
| O2-C3-N4 | 124.6 |
| O2-C3-C19 | 124.8 |
| N4-C3-C19 | 110.6 |
| C3-N4-C5 | 104.7 |
| N4-C5-S6 | 126.6 |
| N4-C5-N18 | 112.6 |
| S6-C5-N18 | 120.5 |
| C5-S6-O7 | 110.8 |
| C5-S6-O8 | 105.1 |
| C5-S6-C9 | 102.1 |
| O7-S6-O8 | 121.5 |
| O7-S6-C9 | 106.4 |
| O8-S6-C9 | 109.4 |